# Bond dissociation enthalpy by substituent, computed (isolated molecules, 298.15 K, from a machine-learned potential, ±0.02 eV)

substituent,molecule,product,bond dissociation enthalpy (eV)
tert-butyl,COCC(N)CC(C)(C)C,CO[CH]C(N)CC(C)(C)C + [H],4.154
aminomethyl,COCC(N)CCN,CO[CH]C(N)CCN + [H],4.157
nitro,COCC(N)C[N+](=O)[O-],CO[CH]C(N)C[N+](=O)[O-] + [H],4.158
methoxy,COCC(N)COC,CO[CH]C(N)COC + [H],4.175
acetyl,COCC(N)CC(C)=O,CO[CH]C(N)CC(C)=O + [H],4.176
formyl,COCC(N)CC=O,CO[CH]C(N)CC=O + [H],4.177
vinyl,C=CCC(N)COC,C=CCC(N)[CH]OC + [H],4.178
phenyl,COCC(N)Cc1ccccc1,CO[CH]C(N)Cc1ccccc1 + [H],4.188